Conformers (computed, gas phase, atoms numbered as in the SMILES, hydrogens last, machine-learned potential, ±0.1 kcal/mol):

CC(C)Sc1cnc2c(C(=O)Cl)[nH]nc2c1NCS(C)(=O)=O:

conformer: shape | energy above the lowest (kcal/mol)
1: C1-C2-S4-C5 -64°; C2-S4-C5-C6 100°; C8-C9-C10-O11 -180°; C15-C16-N17-C18 -25°; C16-N17-C18-S19 -87° | 0.00
2: C1-C2-S4-C5 66°; C2-S4-C5-C6 -99°; C8-C9-C10-O11 0°; C15-C16-N17-C18 25°; C16-N17-C18-S19 87° | 0.56
3: C1-C2-S4-C5 71°; C2-S4-C5-C6 -84°; C8-C9-C10-O11 179°; C15-C16-N17-C18 7°; C16-N17-C18-S19 100° | 0.82
4: C1-C2-S4-C5 -172°; C2-S4-C5-C6 -100°; C8-C9-C10-O11 0°; C15-C16-N17-C18 -18°; C16-N17-C18-S19 -92° | 1.97
5: C1-C2-S4-C5 66°; C2-S4-C5-C6 61°; C8-C9-C10-O11 -180°; C15-C16-N17-C18 -130°; C16-N17-C18-S19 70° | 6.26

CC(C)Sc1cnc[nH]1:

1: C1-C2-S4-C5 -69°; C2-S4-C5-C6 89° | 0.00
2: C1-C2-S4-C5 57°; C2-S4-C5-C6 85° | 0.18

19
CC(C)Sc1cnc[nH]1 conformer 1, 0.00 kcal/mol
C -1.19 0.39 -1.82
C -1.37 0.93 -0.41
C -1.86 -0.14 0.55
S 0.14 1.77 0.20
C 1.24 0.43 0.38
C 2.13 -0.17 -0.48
N 2.80 -1.19 0.14
C 2.33 -1.20 1.37
N 1.39 -0.25 1.57
H -0.89 1.18 -2.51
H -2.12 -0.05 -2.17
H -0.42 -0.38 -1.83
H -2.08 1.76 -0.42
H -2.01 0.26 1.55
H -1.14 -0.96 0.60
H -2.81 -0.55 0.20
H 2.31 0.09 -1.50
H 2.65 -1.88 2.15
H 0.90 -0.04 2.42

19
CC(C)Sc1cnc[nH]1 conformer 2, 0.18 kcal/mol
C -1.56 -0.29 0.59
C -0.29 -1.05 0.92
C -0.57 -2.50 1.28
S 0.89 -1.09 -0.48
C 1.11 0.61 -0.80
C 1.95 1.55 -0.26
N 1.77 2.77 -0.85
C 0.83 2.57 -1.76
N 0.40 1.29 -1.77
H -1.35 0.75 0.34
H -2.23 -0.29 1.45
H -2.08 -0.76 -0.25
H 0.23 -0.56 1.75
H 0.35 -3.04 1.51
H -1.06 -3.01 0.45
H -1.23 -2.55 2.14
H 2.67 1.40 0.53
H 0.44 3.32 -2.43
H -0.29 0.88 -2.37

CC(C)Sc1ncnn1C[N+](=O)[O-]:

1: C1-C2-S4-C5 -73°; C2-S4-C5-N6 -11°; N8-N9-C10-N11 88°; N9-C10-N11-O12 -177° | 0.00
2: C1-C2-S4-C5 -72°; C2-S4-C5-N6 -15°; N8-N9-C10-N11 -90°; N9-C10-N11-O12 175° | 0.01
3: C1-C2-S4-C5 53°; C2-S4-C5-N6 46°; N8-N9-C10-N11 90°; N9-C10-N11-O12 -166° | 1.19

CC(C)Sc1nnsn1:

1: C1-C2-S4-C5 -72°; C2-S4-C5-N6 -11° | 0.00
2: C1-C2-S4-C5 65°; C2-S4-C5-N6 0° | 1.42

16
CC(C)Sc1nnsn1 conformer 1, 0.00 kcal/mol
C 0.62 -1.44 0.01
C 0.37 -0.16 -0.76
C 1.39 0.03 -1.88
S 0.53 1.31 0.30
C -0.90 1.19 1.28
N -1.91 0.30 1.01
N -2.88 0.43 1.86
S -2.51 1.62 2.93
N -1.07 2.00 2.32
H 0.52 -2.30 -0.66
H -0.09 -1.56 0.82
H 1.63 -1.45 0.42
H -0.64 -0.15 -1.17
H 1.18 0.92 -2.47
H 1.36 -0.84 -2.54
H 2.40 0.11 -1.48

16
CC(C)Sc1nnsn1 conformer 2, 1.42 kcal/mol
C 0.50 -0.04 -1.73
C -0.53 0.72 -0.90
C 0.10 1.80 -0.03
S -1.68 -0.37 0.01
C -0.69 -1.22 1.16
N 0.67 -1.04 1.29
N 1.16 -1.80 2.22
S -0.06 -2.69 2.88
N -1.25 -2.10 1.96
H 1.02 0.66 -2.38
H 0.02 -0.80 -2.35
H 1.23 -0.52 -1.09
H -1.25 1.19 -1.58
H -0.66 2.34 0.53
H 0.63 2.50 -0.66
H 0.80 1.36 0.67

CC(C)c1[nH]c(CSc2cncn2C(C)(C)C)c(Br)c1S(N)(=O)=O:

1: C1-C2-C4-N5 114°; N5-C6-C7-S8 -78°; C6-C7-S8-C9 54°; C7-S8-C9-C10 63°; C12-N13-C14-C15 121° | 0.00
2: C1-C2-C4-N5 52°; N5-C6-C7-S8 -81°; C6-C7-S8-C9 57°; C7-S8-C9-C10 64°; C12-N13-C14-C15 120° | 0.46
3: C1-C2-C4-N5 100°; N5-C6-C7-S8 92°; C6-C7-S8-C9 -57°; C7-S8-C9-C10 81°; C12-N13-C14-C15 115° | 1.25
4: C1-C2-C4-N5 26°; N5-C6-C7-S8 84°; C6-C7-S8-C9 -61°; C7-S8-C9-C10 83°; C12-N13-C14-C15 -5° | 1.32
5: C1-C2-C4-N5 -98°; N5-C6-C7-S8 60°; C6-C7-S8-C9 51°; C7-S8-C9-C10 -86°; C12-N13-C14-C15 127° | 2.57

CC(C)c1[nH]nc(O)c1C=O:

1: C1-C2-C4-N5 118°; N6-C7-O8-H20 -180°; C7-C9-C10-O11 0°; hydrogen bond O8-H···O11 1.92 Å | 0.00
2: C1-C2-C4-N5 62°; N6-C7-O8-H20 180°; C7-C9-C10-O11 0°; hydrogen bond O8-H···O11 1.95 Å | 0.18
3: C1-C2-C4-N5 118°; N6-C7-O8-H20 0°; C7-C9-C10-O11 180° | 1.38
4: C1-C2-C4-N5 62°; N6-C7-O8-H20 0°; C7-C9-C10-O11 180° | 2.27
5: C1-C2-C4-N5 -62°; N6-C7-O8-H20 0°; C7-C9-C10-O11 0° | 5.43